Reaction energies (calculated, isolated molecules, 298.15 K, machine-learned potential, ±0.8 kcal/mol)

{"reaction": "C=CC(C#CC)NC=CC1CCC1 + hydrogen, [H][H] ⇌ C=CC(C#CC)NC=CC(C)CC", "type": "opening of the four-membered ring with hydrogen", "delta_h_kcal_per_mol": -34.9}
{"reaction": "C=CC(C#CC)NC=CC1CCC1 + methane, C ⇌ propene, C=CC + CC#CCNC=CC1CCC1", "type": "exchange of groups with methane", "delta_h_kcal_per_mol": 5.2}
{"reaction": "C=CC(C#CC)NC=CC1CCC1 + hydrogen chloride, Cl ⇌ C=CC(C#CC)NC(Cl)CC1CCC1", "type": "addition of hydrogen chloride to the C=C bond", "delta_h_kcal_per_mol": -16.0}
{"reaction": "C=CC(C#CC)NC=CC1CCC1 + bromine, BrBr ⇌ CC#CC(NC=CC1CCC1)C(Br)CBr", "type": "addition of bromine to the C=C bond", "delta_h_kcal_per_mol": -29.6}
{"reaction": "C=CC(C#CC)NC=CC1CCC1 + bromine, BrBr ⇌ C=CC(C#CC)NC(Br)C(Br)C1CCC1", "type": "addition of bromine to the C=C bond", "delta_h_kcal_per_mol": -30.0}
{"reaction": "C=CC(C#CC)NC=CC1CCC1 + methane, C ⇌ C=CNC(C#CC)C=C + methylcyclobutane, CC1CCC1", "type": "exchange of groups with methane", "delta_h_kcal_per_mol": 4.5}
{"reaction": "C=CC(C#CC)NC=CC1CCC1 + hydrogen chloride, Cl ⇌ CC#CC(NC=CC1CCC1)C(C)Cl", "type": "addition of hydrogen chloride to the C=C bond", "delta_h_kcal_per_mol": -16.2}
{"reaction": "C=CC(C#CC)NC=CC1CCC1 + hydrogen bromide, Br ⇌ CC#CC(CCBr)NC=CC1CCC1", "type": "addition of hydrogen bromide to the C=C bond", "delta_h_kcal_per_mol": -17.0}
{"reaction": "C=CC(C#CC)NC=C[SiH3] + chlorine, ClCl ⇌ C=CC(C#CCCl)NC=C[SiH3] + hydrogen chloride, Cl", "type": "chlorination of a saturated carbon", "delta_h_kcal_per_mol": -23.5}
{"reaction": "C=CC(C#CC)NC=C[SiH3] + hydrogen, [H][H] ⇌ CC#CC(CC)NC=C[SiH3]", "type": "hydrogenation of the C=C bond", "delta_h_kcal_per_mol": -31.4}
{"reaction": "C=CC(C#CC)NC=C[SiH3] + 1,3-butadiene, C=CC=C ⇌ CC#CC(NC=C[SiH3])C1CC=CCC1", "type": "Diels-Alder reaction with 1,3-butadiene", "delta_h_kcal_per_mol": -41.1}
{"reaction": "C=CC(C#CC)NC=C[SiH3] + hydrogen bromide, Br ⇌ C=CC(C#CC)NC(Br)C[SiH3]", "type": "addition of hydrogen bromide to the C=C bond", "delta_h_kcal_per_mol": -15.5}
{"reaction": "C=CC(C#CC)NC=C[SiH3] + hydrogen chloride, Cl ⇌ CC#CC(CCCl)NC=C[SiH3]", "type": "addition of hydrogen chloride to the C=C bond", "delta_h_kcal_per_mol": -15.8}
{"reaction": "C=CC(C#CC)NC=C[SiH3] + methane, C ⇌ C=CCNC=C[SiH3] + CC#CC", "type": "exchange of groups with methane", "delta_h_kcal_per_mol": 2.2}
{"reaction": "C=CC(C#CC)NC=C[SiH3] + chlorine, ClCl ⇌ C=CC(Cl)(C#CC)NC=C[SiH3] + hydrogen chloride, Cl", "type": "chlorination of a saturated carbon", "delta_h_kcal_per_mol": -29.6}
{"reaction": "C=CC(C#CC)NC=C[SiH3] + water, O ⇌ C=CC(C#CC)NCC(O)[SiH3]", "type": "addition of water to the C=C bond", "delta_h_kcal_per_mol": 2.1}
{"reaction": "C=CC(C#CC)NC=Cc1ccco1 + hydrogen chloride, Cl ⇌ C=CC(C#CC)NC(Cl)Cc1ccco1", "type": "addition of hydrogen chloride to the C=C bond", "delta_h_kcal_per_mol": -11.4}
{"reaction": "C=CC(C#CC)NC=Cc1ccco1 + 1,3-butadiene, C=CC=C ⇌ CC#CC(NC=Cc1ccco1)C1CC=CCC1", "type": "Diels-Alder reaction with 1,3-butadiene", "delta_h_kcal_per_mol": -40.9}
{"reaction": "C=CC(C#CC)NC=Cc1ccco1 + hydrogen bromide, Br ⇌ CC#CC(NC=Cc1ccco1)C(C)Br", "type": "addition of hydrogen bromide to the C=C bond", "delta_h_kcal_per_mol": -19.4}
{"reaction": "C=CC(C#CC)NC=Cc1ccco1 + chlorine, ClCl ⇌ C=CC(C#CC)NC=Cc1cc(Cl)co1 + hydrogen chloride, Cl", "type": "chlorination of the aromatic ring", "delta_h_kcal_per_mol": -25.5}
{"reaction": "C=CC(C#CC)NC=Cc1ccco1 + methane, C ⇌ propene, C=CC + CC#CCNC=Cc1ccco1", "type": "exchange of groups with methane", "delta_h_kcal_per_mol": 4.4}
{"reaction": "C=CC(C#CC)NC=Cc1ccco1 + hydrogen, [H][H] ⇌ CC#CC(CC)NC=Cc1ccco1", "type": "hydrogenation of the C=C bond", "delta_h_kcal_per_mol": -31.2}
{"reaction": "C=CC(C#CC)NC=Cc1ccco1 + water, O ⇌ CC#CC(CCO)NC=Cc1ccco1", "type": "addition of water to the C=C bond", "delta_h_kcal_per_mol": -9.5}
{"reaction": "C=CC(C#CC)NC=Cc1ccco1 + nitric acid, O[N+](=O)[O-] ⇌ C=CC(C#CC)NC=Cc1ccc([N+](=O)[O-])o1 + water, O", "type": "nitration of the aromatic ring with nitric acid", "delta_h_kcal_per_mol": -28.5}
{"reaction": "C=CC(C#N)NC=CC(C)C + chlorine, ClCl ⇌ C=CC(C#N)NC=CC(C)(C)Cl + hydrogen chloride, Cl", "type": "chlorination of a saturated carbon", "delta_h_kcal_per_mol": -32.8}
{"reaction": "C=CC(C#N)NC=CC(C)C + water, O ⇌ C=CC(C#N)NC(O)CC(C)C", "type": "addition of water to the C=C bond", "delta_h_kcal_per_mol": -10.1}
{"reaction": "C=CC(C#N)NC=CC(C)C + hydrogen chloride, Cl ⇌ CC(C)C=CNC(C#N)C(C)Cl", "type": "addition of hydrogen chloride to the C=C bond", "delta_h_kcal_per_mol": -17.7}
{"reaction": "C=CC(C#N)NC=CC(C)C + hydrogen, [H][H] ⇌ CCC(C#N)NC=CC(C)C", "type": "hydrogenation of the C=C bond", "delta_h_kcal_per_mol": -31.8}
{"reaction": "C=CC(C#N)NC=CC(C)C + water, O ⇌ C=CC(NC=CC(C)C)C(N)=O", "type": "addition of water to the C≡N bond", "delta_h_kcal_per_mol": -21.4}
{"reaction": "C=CC(C#N)NC=CC(C)C + hydrogen bromide, Br ⇌ C=CC(C#N)NCC(Br)C(C)C", "type": "addition of hydrogen bromide to the C=C bond", "delta_h_kcal_per_mol": -13.9}
{"reaction": "C=CC(C#N)NC=CC(C)C + 1,3-butadiene, C=CC=C ⇌ C=CC(C#N)NC1CC=CCC1C(C)C", "type": "Diels-Alder reaction with 1,3-butadiene", "delta_h_kcal_per_mol": -34.7}
{"reaction": "C=CC(C#N)NC=CC(C)C + hydrogen, [H][H] ⇌ C=CC(C#N)NCCC(C)C", "type": "hydrogenation of the C=C bond", "delta_h_kcal_per_mol": -25.0}
{"reaction": "C=CC(C#N)NC=Cc1ccc([N+](=O)[O-])cc1 + water, O ⇌ N#CC(CCO)NC=Cc1ccc([N+](=O)[O-])cc1", "type": "addition of water to the C=C bond", "delta_h_kcal_per_mol": -10.6}
{"reaction": "C=CC(C#N)NC=Cc1ccc([N+](=O)[O-])cc1 + bromine, BrBr ⇌ C=CC(C#N)NC(Br)C(Br)c1ccc([N+](=O)[O-])cc1", "type": "addition of bromine to the C=C bond", "delta_h_kcal_per_mol": -22.0}
{"reaction": "C=CC(C#N)NC=Cc1ccc([N+](=O)[O-])cc1 + 3 hydrogen, [H][H] ⇌ C=CC(C#N)NC=Cc1ccc(N)cc1 + 2 water, O", "type": "reduction of the nitro group with hydrogen", "delta_h_kcal_per_mol": -108.0}
{"reaction": "C=CC(C#N)NC=Cc1ccc([N+](=O)[O-])cc1 + methane, C ⇌ propene, C=CC + N#CCNC=Cc1ccc([N+](=O)[O-])cc1", "type": "exchange of groups with methane", "delta_h_kcal_per_mol": 4.2}
{"reaction": "C=CC(C#N)NC=Cc1ccc([N+](=O)[O-])cc1 + 1,3-butadiene, C=CC=C ⇌ N#CC(NC=Cc1ccc([N+](=O)[O-])cc1)C1CC=CCC1", "type": "Diels-Alder reaction with 1,3-butadiene", "delta_h_kcal_per_mol": -40.4}
{"reaction": "C=CC(C#N)NC=Cc1ccc([N+](=O)[O-])cc1 + water, O ⇌ C=CC(NC=Cc1ccc([N+](=O)[O-])cc1)C(N)=O", "type": "addition of water to the C≡N bond", "delta_h_kcal_per_mol": -21.6}
{"reaction": "C=CC(C#N)NC=Cc1ccc([N+](=O)[O-])cc1 + chlorine, ClCl ⇌ C=CC(C#N)NC=Cc1ccc([N+](=O)[O-])c(Cl)c1 + hydrogen chloride, Cl", "type": "chlorination of the aromatic ring", "delta_h_kcal_per_mol": -22.1}
{"reaction": "C=CC(C#N)NC=Cc1ccc([N+](=O)[O-])cc1 + nitric acid, O[N+](=O)[O-] ⇌ C=CC(C#N)NC=Cc1ccc([N+](=O)[O-])c([N+](=O)[O-])c1 + water, O", "type": "nitration of the aromatic ring with nitric acid", "delta_h_kcal_per_mol": -18.4}
{"reaction": "C=CC(C=C)NC=CSC + hydrogen chloride, Cl ⇌ C=CC(NC=CSC)C(C)Cl", "type": "addition of hydrogen chloride to the C=C bond", "delta_h_kcal_per_mol": -17.6}
{"reaction": "C=CC(C=C)NC=CSC + hydrogen, [H][H] ⇌ C=CC(CC)NC=CSC", "type": "hydrogenation of the C=C bond", "delta_h_kcal_per_mol": -30.7}
{"reaction": "C=CC(C=C)NC=CSC + water, O ⇌ C=CC(CCO)NC=CSC", "type": "addition of water to the C=C bond", "delta_h_kcal_per_mol": -10.4}
{"reaction": "C=CC(C=C)NC=CSC + chlorine, ClCl ⇌ C=CC(C=C)NC=CSCCl + hydrogen chloride, Cl", "type": "chlorination of a saturated carbon", "delta_h_kcal_per_mol": -26.1}
{"reaction": "C=CC(C=C)NC=CSC + methane, C ⇌ propene, C=CC + C=CCNC=CSC", "type": "exchange of groups with methane", "delta_h_kcal_per_mol": 3.9}
{"reaction": "C=CC(C=C)NC=CSC + hydrogen bromide, Br ⇌ C=CC(NC=CSC)C(C)Br", "type": "addition of hydrogen bromide to the C=C bond", "delta_h_kcal_per_mol": -20.5}
{"reaction": "C=CC(C=C)NC=CSC + bromine, BrBr ⇌ C=CC(NC=CSC)C(Br)CBr", "type": "addition of bromine to the C=C bond", "delta_h_kcal_per_mol": -30.6}
{"reaction": "C=CC(C=C)NC=CSC + 1,3-butadiene, C=CC=C ⇌ C=CC(NC=CSC)C1CC=CCC1", "type": "Diels-Alder reaction with 1,3-butadiene", "delta_h_kcal_per_mol": -40.1}
{"reaction": "C=CC(C=C)NC=Cc1ccc(N)cc1 + nitric acid, O[N+](=O)[O-] ⇌ C=CC(C=C)NC=Cc1ccc(N)c([N+](=O)[O-])c1 + water, O", "type": "nitration of the aromatic ring with nitric acid", "delta_h_kcal_per_mol": -32.8}
{"reaction": "C=CC(C=C)NC=Cc1ccc(N)cc1 + bromine, BrBr ⇌ C=CC(NC=Cc1ccc(N)cc1)C(Br)CBr", "type": "addition of bromine to the C=C bond", "delta_h_kcal_per_mol": -30.7}
{"reaction": "C=CC(C=C)NC=Cc1ccc(N)cc1 + methane, C ⇌ C=CNC(C=C)C=C + Cc1ccc(N)cc1", "type": "exchange of groups with methane", "delta_h_kcal_per_mol": 7.3}
{"reaction": "C=CC(C=C)NC=Cc1ccc(N)cc1 + 1,3-butadiene, C=CC=C ⇌ C=CC(C=C)NC1CC=CCC1c1ccc(N)cc1", "type": "Diels-Alder reaction with 1,3-butadiene", "delta_h_kcal_per_mol": -33.2}
{"reaction": "C=CC(C=C)NC=Cc1ccc(N)cc1 + hydrogen, [H][H] ⇌ C=CC(C=C)NCCc1ccc(N)cc1", "type": "hydrogenation of the C=C bond", "delta_h_kcal_per_mol": -22.1}
{"reaction": "C=CC(C=C)NC=Cc1ccc(N)cc1 + water, O ⇌ C=CC(NC=Cc1ccc(N)cc1)C(C)O", "type": "addition of water to the C=C bond", "delta_h_kcal_per_mol": -13.6}
{"reaction": "C=CC(C=C)NC=Cc1ccc(N)cc1 + chlorine, ClCl ⇌ C=CC(C=C)NC=Cc1ccc(N)c(Cl)c1 + hydrogen chloride, Cl", "type": "chlorination of the aromatic ring", "delta_h_kcal_per_mol": -30.6}
{"reaction": "C=CC(C=C)NC=Cc1ccc(N)cc1 + 1,3-butadiene, C=CC=C ⇌ C=CC(NC=Cc1ccc(N)cc1)C1CC=CCC1", "type": "Diels-Alder reaction with 1,3-butadiene", "delta_h_kcal_per_mol": -39.8}
{"reaction": "C=CC(C=O)NC=CO + hydrogen chloride, Cl ⇌ O=CC(CCCl)NC=CO", "type": "addition of hydrogen chloride to the C=C bond", "delta_h_kcal_per_mol": -14.6}
{"reaction": "C=CC(C=O)NC=CO + methylamine, CN ⇌ C=CC(C=NC)NC=CO + water, O", "type": "imine formation with methylamine", "delta_h_kcal_per_mol": -5.8}
{"reaction": "C=CC(C=O)NC=CO + hydrogen cyanide, C#N ⇌ C=CC(NC=CO)C(O)C#N", "type": "addition of hydrogen cyanide to the carbonyl group", "delta_h_kcal_per_mol": -14.0}
{"reaction": "C=CC(C=O)NC=CO + hydrogen, [H][H] ⇌ CCC(C=O)NC=CO", "type": "hydrogenation of the C=C bond", "delta_h_kcal_per_mol": -30.1}
{"reaction": "C=CC(C=O)NC=CO + methane, C ⇌ propene, C=CC + O=CCNC=CO", "type": "exchange of groups with methane", "delta_h_kcal_per_mol": 6.3}
{"reaction": "C=CC(C=O)NC=CO + hydrogen chloride, Cl ⇌ C=CC(C=O)NC(Cl)CO", "type": "addition of hydrogen chloride to the C=C bond", "delta_h_kcal_per_mol": -15.2}
{"reaction": "C=CC(C=O)NC=CO + water, O ⇌ O=CC(CCO)NC=CO", "type": "addition of water to the C=C bond", "delta_h_kcal_per_mol": -8.1}
{"reaction": "C=CC(C=O)NC=CO + bromine, BrBr ⇌ C=CC(C=O)NC(Br)C(O)Br", "type": "addition of bromine to the C=C bond", "delta_h_kcal_per_mol": -31.9}
{"reaction": "C=CC(CC#N)NC=CCC(=O)O ⇌ C=CC(CC#N)NC=CC + carbon dioxide, O=C=O", "type": "loss of carbon dioxide", "delta_h_kcal_per_mol": -5.6}
{"reaction": "C=CC(CC#N)NC=CCC(=O)O + hydrogen chloride, Cl ⇌ N#CCC(CCCl)NC=CCC(=O)O", "type": "addition of hydrogen chloride to the C=C bond", "delta_h_kcal_per_mol": -14.4}
{"reaction": "C=CC(CC#N)NC=CCC(=O)O + 1,3-butadiene, C=CC=C ⇌ N#CCC(NC=CCC(=O)O)C1CC=CCC1", "type": "Diels-Alder reaction with 1,3-butadiene", "delta_h_kcal_per_mol": -40.3}
{"reaction": "C=CC(CC#N)NC=CCC(=O)O + water, O ⇌ C=CC(CC#N)NCC(O)CC(=O)O", "type": "addition of water to the C=C bond", "delta_h_kcal_per_mol": -8.0}
{"reaction": "C=CC(CC#N)NC=CCC(=O)O + water, O ⇌ C=CC(CC(N)=O)NC=CCC(=O)O", "type": "addition of water to the C≡N bond", "delta_h_kcal_per_mol": -17.0}
{"reaction": "C=CC(CC#N)NC=CCC(=O)O + hydrogen, [H][H] ⇌ C=CC(CC#N)NCCCC(=O)O", "type": "hydrogenation of the C=C bond", "delta_h_kcal_per_mol": -23.9}
{"reaction": "C=CC(CC#N)NC=CCC(=O)O + water, O ⇌ N#CCC(CCO)NC=CCC(=O)O", "type": "addition of water to the C=C bond", "delta_h_kcal_per_mol": -8.3}
{"reaction": "C=CC(CC#N)NC=CCC(=O)O + bromine, BrBr ⇌ C=CC(CC#N)NC(Br)C(Br)CC(=O)O", "type": "addition of bromine to the C=C bond", "delta_h_kcal_per_mol": -26.9}
{"reaction": "C=CC(CC#N)NC=CCO + bromine, BrBr ⇌ N#CCC(NC=CCO)C(Br)CBr", "type": "addition of bromine to the C=C bond", "delta_h_kcal_per_mol": -28.9}
{"reaction": "C=CC(CC#N)NC=CCO + water, O ⇌ C=CC(CC(N)=O)NC=CCO", "type": "addition of water to the C≡N bond", "delta_h_kcal_per_mol": -18.2}
{"reaction": "C=CC(CC#N)NC=CCO + methane, C ⇌ ethylene, C=C + CC(CC#N)NC=CCO", "type": "exchange of groups with methane", "delta_h_kcal_per_mol": 2.5}
{"reaction": "C=CC(CC#N)NC=CCO + 1,3-butadiene, C=CC=C ⇌ C=CC(CC#N)NC1CC=CCC1CO", "type": "Diels-Alder reaction with 1,3-butadiene", "delta_h_kcal_per_mol": -37.1}
{"reaction": "C=CC(CC#N)NC=CCO + water, O ⇌ N#CCC(CCO)NC=CCO", "type": "addition of water to the C=C bond", "delta_h_kcal_per_mol": -9.2}
{"reaction": "C=CC(CC#N)NC=CCO + hydrogen, [H][H] ⇌ CCC(CC#N)NC=CCO", "type": "hydrogenation of the C=C bond", "delta_h_kcal_per_mol": -31.4}
{"reaction": "C=CC(CC#N)NC=CCO + hydrogen chloride, Cl ⇌ CC(Cl)C(CC#N)NC=CCO", "type": "addition of hydrogen chloride to the C=C bond", "delta_h_kcal_per_mol": -18.3}
{"reaction": "C=CC(CC#N)NC=CCO + methane, C ⇌ C=CNC(C=C)CC#N + ethanol, CCO", "type": "exchange of groups with methane", "delta_h_kcal_per_mol": 3.6}
{"reaction": "C=CC(CC#N)NC=CS + hydrogen, [H][H] ⇌ CCC(CC#N)NC=CS", "type": "hydrogenation of the C=C bond", "delta_h_kcal_per_mol": -31.4}
{"reaction": "C=CC(CC#N)NC=CS + 1,3-butadiene, C=CC=C ⇌ C=CC(CC#N)NC1CC=CCC1S", "type": "Diels-Alder reaction with 1,3-butadiene", "delta_h_kcal_per_mol": -35.1}
{"reaction": "C=CC(CC#N)NC=CS + 1,3-butadiene, C=CC=C ⇌ N#CCC(NC=CS)C1CC=CCC1", "type": "Diels-Alder reaction with 1,3-butadiene", "delta_h_kcal_per_mol": -40.7}
{"reaction": "C=CC(CC#N)NC=CS + water, O ⇌ C=CC(CC#N)NCC(O)S", "type": "addition of water to the C=C bond", "delta_h_kcal_per_mol": -6.2}
{"reaction": "C=CC(CC#N)NC=CS + chlorine, ClCl ⇌ C=CC(Cl)(CC#N)NC=CS + hydrogen chloride, Cl", "type": "chlorination of a saturated carbon", "delta_h_kcal_per_mol": -31.3}
{"reaction": "C=CC(CC#N)NC=CS + methane, C ⇌ ethylene, C=C + CC(CC#N)NC=CS", "type": "exchange of groups with methane", "delta_h_kcal_per_mol": 3.4}
{"reaction": "C=CC(CC#N)NC=CS + hydrogen bromide, Br ⇌ C=CC(CC#N)NC(Br)CS", "type": "addition of hydrogen bromide to the C=C bond", "delta_h_kcal_per_mol": -15.2}
{"reaction": "C=CC(CC#N)NC=CS + methane, C ⇌ C=CCNC=CS + CCC#N", "type": "exchange of groups with methane", "delta_h_kcal_per_mol": 3.6}
{"reaction": "C=CC(CC(=O)O)NC=Cc1ccc(Cl)cc1 + hydrogen bromide, Br ⇌ CC(Br)C(CC(=O)O)NC=Cc1ccc(Cl)cc1", "type": "addition of hydrogen bromide to the C=C bond", "delta_h_kcal_per_mol": -19.7}
{"reaction": "C=CC(CC(=O)O)NC=Cc1ccc(Cl)cc1 + hydrogen chloride, Cl ⇌ CC(Cl)C(CC(=O)O)NC=Cc1ccc(Cl)cc1", "type": "addition of hydrogen chloride to the C=C bond", "delta_h_kcal_per_mol": -18.9}
{"reaction": "C=CC(CC(=O)O)NC=Cc1ccc(Cl)cc1 + chlorine, ClCl ⇌ C=CC(NC=Cc1ccc(Cl)cc1)C(Cl)C(=O)O + hydrogen chloride, Cl", "type": "chlorination of a saturated carbon", "delta_h_kcal_per_mol": -24.2}
{"reaction": "C=CC(CC(=O)O)NC=Cc1ccc(Cl)cc1 + chlorine, ClCl ⇌ C=CC(CC(=O)O)NC=Cc1ccc(Cl)c(Cl)c1 + hydrogen chloride, Cl", "type": "chlorination of the aromatic ring", "delta_h_kcal_per_mol": -28.0}
{"reaction": "C=CC(CC(=O)O)NC=Cc1ccc(Cl)cc1 + methane, C ⇌ C=CCNC=Cc1ccc(Cl)cc1 + propionic acid, CCC(=O)O", "type": "exchange of groups with methane", "delta_h_kcal_per_mol": 4.8}
{"reaction": "C=CC(CC(=O)O)NC=Cc1ccc(Cl)cc1 ⇌ C=CC(C)NC=Cc1ccc(Cl)cc1 + carbon dioxide, O=C=O", "type": "loss of carbon dioxide", "delta_h_kcal_per_mol": -6.4}
{"reaction": "C=CC(CC(=O)O)NC=Cc1ccc(Cl)cc1 + hydrogen, [H][H] ⇌ C=CC(CC(=O)O)NCCc1ccc(Cl)cc1", "type": "hydrogenation of the C=C bond", "delta_h_kcal_per_mol": -22.2}
{"reaction": "C=CC(CC(=O)O)NC=Cc1ccc(Cl)cc1 + bromine, BrBr ⇌ O=C(O)CC(NC=Cc1ccc(Cl)cc1)C(Br)CBr", "type": "addition of bromine to the C=C bond", "delta_h_kcal_per_mol": -28.9}